Tautomeric equilibria (computed, gas phase, 298.15 K, ±0.4 to 0.9 kcal/mol)

tautomer A	tautomer B	ΔH (A to B) (kcal/mol)	ΔG (A to B) (kcal/mol)	B at equilibrium (%)
C#CC1C=C(O)NC1=O	C#CC1CC(=O)NC1=O	-24.1	-23.7	>99
C#CC1C=C(O)N=C1O	C#CC1CC(=O)NC1=O	-33.2	-33.4	>99
C#CC1=C(O)NC(=O)C1	C#CC1CC(=O)NC1=O	-14.3	-14.1	>99
C#CC1CC(O)=NC1=O	C#CC1CC(=O)NC1=O	-15.4	-15.6	>99
O=C(C=NCc1cc(C(O)=C(O)O)[nH]n1)C1NN=NS1	O=C(CNCc1cc(C(O)C(=O)O)[nH]n1)c1nnns1	-34.1	-32.1	>99
O=C(O)C(O)=C1C=C(CN=CC(=O)C2NN=NS2)NN1	O=C(CNCc1cc(C(O)C(=O)O)[nH]n1)c1nnns1	-36.7	-35.4	>99
O=C(C=NCc1cc(C(O)=C(O)O)[nH]n1)C1N=NNS1	O=C(CNCc1cc(C(O)C(=O)O)[nH]n1)c1nnns1	-44.7	-42.3	>99
O=C(C=NCc1cc(C(O)C(=O)O)[nH]n1)C1N=NNS1	O=C(CNCc1cc(C(O)C(=O)O)[nH]n1)c1nnns1	-26.5	-24.6	>99
C=C(O)NC1CCC(Cl)CC1	CC(=O)NC1CCC(Cl)CC1	-25.0	-25.9	>99
CC(O)=NC1CCC(Cl)CC1	CC(=O)NC1CCC(Cl)CC1	-12.7	-12.9	>99